Computed bond dissociation enthalpies (gas phase, 298.15 K, from a machine-learned potential, ±0.5 kcal/mol)

C#CC(Cl)CO

bond,radicals formed,bond dissociation enthalpy (kcal/mol)
C-C,[C]#C + OC[CH]Cl,121.2
C-Cl,C#C[CH]CO + chlorine atom ([Cl]),72.5
C-C,C#C[CH]Cl + [CH2]O,76.1
C-O,C#CC([CH2])Cl + hydroxyl radical ([OH]),95.9
C-H,[C]#CC(Cl)CO + hydrogen atom ([H]),133.8
C-H,C#C[C](Cl)CO + hydrogen atom ([H]),88.3
C-H,C#CC(Cl)[CH]O + hydrogen atom ([H]),94.2
O-H,C#CC(Cl)C[O] + hydrogen atom ([H]),107.6

O=CC(O)C(O)C1CC1

bond,radicals formed,bond dissociation enthalpy (kcal/mol)
C-C,formyl radical ([CH]=O) + O[CH]C(O)C1CC1,80.7
C-O,O=C[CH]C(O)C1CC1 + hydroxyl radical ([OH]),89.2
C-C,O=C[CH]O + O[CH]C1CC1,67.8
C-O,O=CC(O)[CH]C1CC1 + hydroxyl radical ([OH]),95.0
C-C,O=CC(O)[CH]O + [CH]1CC1,95.4
C-H,O=[C]C(O)C(O)C1CC1 + hydrogen atom ([H]),92.2
C-H,O=C[C](O)C(O)C1CC1 + hydrogen atom ([H]),81.2
O-H,[O]C(C=O)C(O)C1CC1 + hydrogen atom ([H]),108.8
C-H,O=CC(O)[C](O)C1CC1 + hydrogen atom ([H]),91.7
O-H,[O]C(C(O)C=O)C1CC1 + hydrogen atom ([H]),106.6
C-H,O=CC(O)C(O)[C]1CC1 + hydrogen atom ([H]),107.8
C-H,O=CC(O)C(O)C1[CH]C1 + hydrogen atom ([H]),109.2

O=P(O)(O)OP(=O)(O)OCS

bond,radicals formed,bond dissociation enthalpy (kcal/mol)
O-P,O=[P](O)OP(=O)(O)OCS + hydroxyl radical ([OH]),127.2
O-P,O=[P](O)O + [O]P(=O)(O)OCS,124.3
O-P,[O]P(=O)(O)O + O=[P](O)OCS,123.3
O-P,O=[P](OCS)OP(=O)(O)O + hydroxyl radical ([OH]),128.6
O-P,O=[P](O)OP(=O)(O)O + [O]CS,115.6
C-O,[O]P(=O)(O)OP(=O)(O)O + [CH2]S,90.7
C-S,[CH2]OP(=O)(O)OP(=O)(O)O + sulfanyl radical ([SH]),78.0
O-H,[O]P(=O)(O)OP(=O)(O)OCS + hydrogen atom ([H]),119.2
O-H,[O]P(=O)(OCS)OP(=O)(O)O + hydrogen atom ([H]),124.3
C-H,O=P(O)(O)OP(=O)(O)O[CH]S + hydrogen atom ([H]),97.3
S-H,O=P(O)(O)OP(=O)(O)OC[S] + hydrogen atom ([H]),87.5

CCCOCOC

bond,radicals formed,bond dissociation enthalpy (kcal/mol)
C-C,methyl radical ([CH3]) + [CH2]COCOC,90.5
C-C,ethyl radical ([CH2]C) + [CH2]OCOC,87.1
C-O,[CH2]CC + COC[O],85.6
C-O,CCC[O] + [CH2]OC,88.8
C-O,[CH2]OCCC + methoxy radical (C[O]),88.7
C-O,CCCOC[O] + methyl radical ([CH3]),83.3
C-H,[CH2]CCOCOC + hydrogen atom ([H]),101.7
C-H,C[CH]COCOC + hydrogen atom ([H]),99.9
C-H,CC[CH]OCOC + hydrogen atom ([H]),96.0
C-H,CCCO[CH]OC + hydrogen atom ([H]),97.1
C-H,[CH2]OCOCCC + hydrogen atom ([H]),97.0

CN(C)COC(=O)C(N)C(F)(F)F

bond,radicals formed,bond dissociation enthalpy (kcal/mol)
C-N,methyl radical ([CH3]) + C[N]COC(=O)C(N)C(F)(F)F,82.9
C-N,C[N]C + [CH2]OC(=O)C(N)C(F)(F)F,84.8
C-O,[CH2]N(C)C + NC(C([O])=O)C(F)(F)F,88.2
C-O,CN(C)C[O] + NC([C]=O)C(F)(F)F,101.1
C-C,CN(C)CO[C]=O + N[CH]C(F)(F)F,80.7
C-N,CN(C)COC(=O)[CH]C(F)(F)F + amino radical ([NH2]),86.0
C-C,CN(C)COC(=O)[CH]N + F[C](F)F,78.3
C-F,CN(C)COC(=O)C(N)[C](F)F + fluorine atom ([F]),127.0
C-H,[CH2]N(C)COC(=O)C(N)C(F)(F)F + hydrogen atom ([H]),94.2
C-H,CN(C)[CH]OC(=O)C(N)C(F)(F)F + hydrogen atom ([H]),96.4
C-H,CN(C)COC(=O)[C](N)C(F)(F)F + hydrogen atom ([H]),85.3
N-H,CN(C)COC(=O)C([NH])C(F)(F)F + hydrogen atom ([H]),103.7

CP(C)(=O)Cc1ccc(C(F)(F)F)cc1

bond,radicals formed,bond dissociation enthalpy (kcal/mol)
C-P,methyl radical ([CH3]) + C[P](=O)Cc1ccc(C(F)(F)F)cc1,86.4
C-P,C[P](C)=O + [CH2]c1ccc(C(F)(F)F)cc1,74.2
C-C,[CH2]P(C)(C)=O + FC(F)(F)c1cc[c]cc1,104.7
C-C,CP(C)(=O)Cc1cc[c]cc1 + F[C](F)F,110.9
C-F,CP(C)(=O)Cc1ccc([C](F)F)cc1 + fluorine atom ([F]),119.3
C-H,[CH2]P(C)(=O)Cc1ccc(C(F)(F)F)cc1 + hydrogen atom ([H]),103.0
C-H,CP(C)(=O)[CH]c1ccc(C(F)(F)F)cc1 + hydrogen atom ([H]),89.6
C-H,CP(C)(=O)Cc1[c]cc(C(F)(F)F)cc1 + hydrogen atom ([H]),113.1
C-H,CP(C)(=O)Cc1c[c]c(C(F)(F)F)cc1 + hydrogen atom ([H]),114.1